**Enthalpies of homolysis (calculated, gas phase, 298.15 K, from a machine-learned potential, ±0.5 kcal/mol)**

N#Cc1nc(CO)cs1

bond	radicals formed	enthalpy of homolysis (kcal/mol)
C-C	[C]#N + OCc1cs[c]n1	128.0
C-H	N#Cc1nc(CO)[c]s1 + [H]	119.4
O-H	N#Cc1nc(C[O])cs1 + [H]	105.6
C-C	N#Cc1n[c]cs1 + [CH2]O	103.7
C-O	[CH2]c1csc(C#N)n1 + [OH]	83.1
C-H	N#Cc1nc([CH]O)cs1 + [H]	82.4

N#Cc1nc(F)cs1

bond	radicals formed	enthalpy of homolysis (kcal/mol)
C-C	[C]#N + Fc1cs[c]n1	127.9
C-F	N#Cc1n[c]cs1 + [F]	126.8
C-H	N#Cc1nc(F)[c]s1 + [H]	121.1

N#Cc1nc(N)cs1

bond	radicals formed	enthalpy of homolysis (kcal/mol)
C-C	[C]#N + Nc1cs[c]n1	129.0
C-H	N#Cc1nc(N)[c]s1 + [H]	119.5
C-N	N#Cc1n[c]cs1 + [NH2]	108.6
N-H	N#Cc1nc([NH])cs1 + [H]	91.7

N#Cc1nccs1

bond	radicals formed	enthalpy of homolysis (kcal/mol)
C-C	[C]#N + [c]1nccs1	127.8
C-H	N#Cc1nc[c]s1 + [H]	119.0
C-H	N#Cc1n[c]cs1 + [H]	115.3

NC(=O)c1cscn1

bond	radicals formed	enthalpy of homolysis (kcal/mol)
C-H	NC(=O)c1[c]scn1 + [H]	120.8
N-H	[NH]C(=O)c1cscn1 + [H]	116.2
C-H	NC(=O)c1cs[c]n1 + [H]	112.3
C-C	N[C]=O + [c]1cscn1	106.2
C-N	[NH2] + O=[C]c1cscn1	103.8

NC(=O)c1nc(F)cs1

bond	radicals formed	enthalpy of homolysis (kcal/mol)
C-F	NC(=O)c1n[c]cs1 + [F]	127.3
C-H	NC(=O)c1nc(F)[c]s1 + [H]	120.8
N-H	[NH]C(=O)c1nc(F)cs1 + [H]	116.7
C-N	[NH2] + O=[C]c1nc(F)cs1	104.3
C-C	N[C]=O + Fc1cs[c]n1	104.1

NC(=O)c1nccs1

bond	radicals formed	enthalpy of homolysis (kcal/mol)
C-H	NC(=O)c1nc[c]s1 + [H]	118.7
N-H	[NH]C(=O)c1nccs1 + [H]	116.3
C-H	NC(=O)c1n[c]cs1 + [H]	114.9
C-N	[NH2] + O=[C]c1nccs1	103.8
C-C	N[C]=O + [c]1nccs1	103.0

NCc1csc(CO)n1

bond	radicals formed	enthalpy of homolysis (kcal/mol)
C-H	NCc1[c]sc(CO)n1 + [H]	118.6
O-H	NCc1csc(C[O])n1 + [H]	106.0
N-H	[NH]Cc1csc(CO)n1 + [H]	100.9
C-C	NCc1cs[c]n1 + [CH2]O	100.2
C-C	[CH2]N + OCc1n[c]cs1	99.7
C-O	[CH2]c1nc(CN)cs1 + [OH]	80.7
C-H	N[CH]c1csc(CO)n1 + [H]	80.2
C-H	NCc1csc([CH]O)n1 + [H]	79.2
C-N	[NH2] + [CH2]c1csc(CO)n1	74.0